# Tautomers, calculated (isolated molecules, 298.15 K, machine-learned potential, ±1.5 kJ/mol)

| tautomer A | tautomer B | ΔH (A to B) (kJ/mol) | ΔG (A to B) (kJ/mol) | B at equilibrium (%) |
| --- | --- | --- | --- | --- |
| C#CCOCC(=O)O | C#CCOC=C(O)O | 103 | 100 | <1 |
| C=CCC=CN | C=CCCC=N | -5 | -7 | 95 |
| CC1CC(O)OC1=O | CC1=C(O)OC(O)C1 | 101 | 98 | <1 |
| CC(C)C=CC=C=O | CC(C)C=CC#CO | 128 | 124 | <1 |
| CC(C)CNC(=O)CF | CC(C)CN=C(O)CF | 67 | 67 | <1 |
| CC(C)CNC(=O)CF | CC(C)CNC(O)=CF | 119 | 120 | <1 |
| NC1NC(=O)NC1=O | Nc1nc(O)[nH]c1O | 121 | 123 | <1 |
| NC1NC(=O)NC1=O | NC1N=C(O)NC1=O | 74 | 76 | <1 |
| NC1NC(=O)NC1=O | NC1NC(=O)N=C1O | 69 | 70 | <1 |
| NC1NC(=O)NC1=O | Nc1[nH]c(=O)[nH]c1O | 103 | 101 | <1 |
| N=CCCF | NC=CCF | 5 | 5 | 12 |
| Oc1cnccc1S | O=C1CNC=CC1=S | 85 | 83 | <1 |
| Oc1cnccc1S | O=C1CN=CC=C1S | 63 | 61 | <1 |
| Oc1cnccc1S | OC1C=NC=CC1=S | 120 | 120 | <1 |
| Oc1cnccc1S | OC1=CN=CCC1=S | 85 | 84 | <1 |
| CC#CCC(=O)C(O)F | CC#CCC(O)=C(O)F | 57 | 58 | <1 |
| CC#CCC(=O)C(O)F | CC#CCC(O)C(=O)F | -36 | -37 | >99 |
| CC#CCC(=O)C(O)F | CC#CC=C(O)C(O)F | 14 | 14 | <1 |
| COC(=O)COCF | COC(O)=COCF | 111 | 110 | <1 |
| NC(=O)C#CCC(N)=O | N=C(O)C#CCC(=N)O | 100 | 104 | <1 |
| NC(=O)C#CCC(N)=O | N=C(O)C#CC=C(N)O | 105 | 110 | <1 |
| NC(=O)C#CCC(N)=O | NC(=O)C#CC=C(N)O | 57 | 59 | <1 |
| NC(=O)C#CCC(N)=O | N=C(O)C#CCC(N)=O | 49 | 52 | <1 |
| CC(=O)OCC=[N+]=[N-] | C=C(O)OCC=[N+]=[N-] | 112 | 113 | <1 |